A relaxed molecule: calculated positions (pm); atoms in the order of the SMILES, hydrogens last

atom x y z
C1 117.2 -187.9 -202.4
C2 24.0 -136.1 -94.0
C3 32.6 15.8 -78.3
C4 -59.9 66.7 27.2
C5 -21.7 129.7 138.1
C6 -119.5 175.3 239.8
F7 -93.3 117.4 360.5
F8 -109.0 309.7 259.3
H9 220.8 -162.7 -179.7
H10 110.5 -296.1 -212.1
H11 92.8 -143.9 -299.0
H12 48.1 -182.9 1.7
H13 -79.1 -163.9 -117.0
H14 7.6 62.4 -174.0
H15 135.2 44.8 -54.4
H16 -165.9 48.4 11.7
H17 82.5 150.5 159.3
H18 -222.7 152.8 213.4

SMILES: CCC/C=C/C(F)F